Computed isomers (gas phase, 298.15 K)

**C8H9BrN4O3S2 (±1.2 kJ/mol)**

isomer	relative enthalpy (kJ/mol)
O=C(O[C@@H](CBr)C/C=C\S)/C(=N/O)c1nnns1	0.0
O=C(O[C@@H](CBr)C/C=C/S)/C(=N/O)c1nnns1	2.7
O=C(O[C@@H](CBr)C/C=C\S)/C(=N\O)c1nnns1	7.1
O=C(O[C@@H](CBr)C/C=C/S)/C(=N\O)c1nnns1	8.9

**C11H20BNO2S3Si (±1.2 kJ/mol)**

isomer	relative enthalpy (kJ/mol)
C#C[C@@]12S[C@@H](S)N([Si](C)(C)C)C[C@@H]1[C@@H](S)[C@@H]2B(O)O	0.0
C#C[C@@]12S[C@@H](S)N([Si](C)(C)C)C[C@@H]1[C@H](S)[C@H]2B(O)O	20.7
C#C[C@@]12S[C@@H](S)N([Si](C)(C)C)C[C@H]1[C@H](S)[C@H]2B(O)O	47.9
C#C[C@@]12S[C@@H](S)N([Si](C)(C)C)C[C@H]1[C@@H](S)[C@H]2B(O)O	63.8

**C7H15NO2Si (±0.9 kJ/mol)**

isomer	relative enthalpy (kJ/mol)
C[Si](C)(C)[N@@]1C[C@@H]1CC(=O)O	0.0
C[Si](C)(C)[N@@]1C[C@H]1CC(=O)O	0.1

**C7H15BN2O5 (±1 kJ/mol)**

isomer	relative enthalpy (kJ/mol)
CN[C@@H]1[C@H](B(O)O)CC[C@@]1(O)N(O)C=O	0.0
CN[C@@H]1[C@H](B(O)O)CC[C@]1(O)N(O)C=O	18.3
CN[C@@H]1[C@@H](B(O)O)CC[C@]1(O)N(O)C=O	30.4
CN[C@@H]1[C@@H](B(O)O)CC[C@@]1(O)N(O)C=O	30.5

**C11H14O2 (±2 kJ/mol)**

isomer	relative enthalpy (kJ/mol)
CC(C)c1cccc(CC(=O)O)c1	0.0
CC(=O)OCCc1ccc(C)cc1	28.4
CCCC(=O)OCc1ccccc1	44.3
CC(=O)CCCOc1ccccc1	106.2
OCC/C=C(\O)Cc1ccccc1	125.4
C=CC[C@H]1C=C[C@@H](CC(=O)O)C=C1	158.1
O=C(O)[C@H]1C=C[C@@H](C2CCC2)C=C1	181.1
C=C(CC)CO/C=C\c1ccco1	273.5

**C12H15N (±1 kJ/mol)**

isomer	relative enthalpy (kJ/mol)
C=C(/C=C/CN)c1ccc(C)cc1	0.0
C=C(/C=C\CN)c1ccc(C)cc1	9.4

**C15H20N2O3S3 (±1.4 kJ/mol)**

isomer	relative enthalpy (kJ/mol)
O=S(=O)(NCOc1ccnc2c1CSCC2)[C@H]1[C@@H]2CCSC[C@@H]21	0.0
O=S(=O)(NCOc1ccnc2c1CSCC2)[C@@H]1[C@@H]2CCSC[C@@H]21	14.8
O=S(=O)(NCOc1ccnc2c1CSCC2)[C@@H]1[C@H]2CCSC[C@@H]21	77.7
O=S(=O)(NCOc1ccnc2c1CSCC2)[C@@H]1[C@@H]2CCSC[C@H]21	96.7

**C4H7ClN2O (±0.8 kJ/mol)**

isomer	relative enthalpy (kJ/mol)
CC(=O)N[N@@]1C[C@@H]1Cl	0.0
CC(=O)N[N@@]1C[C@H]1Cl	6.9